# Calculated reaction enthalpies from bond strengths (isolated molecules, 298.15 K, bond dissociation enthalpies in kJ/mol, machine-learned potential, ±2 kJ/mol)

SC=CCc1ccccc1 + hydrogen chloride (Cl) -> SC=CC(Cl)c1ccccc1 + hydrogen ([H][H]): ΔH 65 kJ/mol
  broken: C-H in SC=CCc1ccccc1 334, Cl-H in hydrogen chloride (Cl) 431
  formed: C-Cl in SC=CC(Cl)c1ccccc1 265, H-H in hydrogen ([H][H]) 435

SC=Cc1ccco1 + hydrogen chloride (Cl) -> ClC=Cc1ccco1 + hydrogen sulfide (S): ΔH 18 kJ/mol
  broken: C-S in SC=Cc1ccco1 370, Cl-H in hydrogen chloride (Cl) 431
  formed: C-Cl in ClC=Cc1ccco1 403, S-H in hydrogen sulfide (S) 380

CC(=O)CC=C[N+](=O)[O-] + hydrogen bromide (Br) -> CC(=O)CC=CBr + O=[NH+][O-]: ΔH 29 kJ/mol
  broken: C-N in CC(=O)CC=C[N+](=O)[O-] 299, Br-H in hydrogen bromide (Br) 365
  formed: C-Br in CC(=O)CC=CBr 341, N-H in O=[NH+][O-] 294

N#Cc1ccc(C=C[N+](=O)[O-])cc1 + hydrogen ([H][H]) -> C=C[N+](=O)[O-] + benzonitrile (N#Cc1ccccc1): ΔH -18 kJ/mol
  broken: C-C in N#Cc1ccc(C=C[N+](=O)[O-])cc1 497, H-H in hydrogen ([H][H]) 435
  formed: C-H in C=C[N+](=O)[O-] 477, C-H in benzonitrile (N#Cc1ccccc1) 473

O=[N+]([O-])C=CCCO + chlorine (ClCl) -> O=[N+]([O-])C=CCl + OCCCl: ΔH -75 kJ/mol
  broken: C-C in O=[N+]([O-])C=CCCO 439, Cl-Cl in chlorine (ClCl) 242
  formed: C-Cl in O=[N+]([O-])C=CCl 396, C-Cl in OCCCl 360

O=[N+]([O-])C=CS + water (O) -> O=[N+]([O-])C=CO + hydrogen sulfide (S): ΔH -3 kJ/mol
  broken: C-S in O=[N+]([O-])C=CS 378, O-H in water (O) 496
  formed: C-O in O=[N+]([O-])C=CO 497, S-H in hydrogen sulfide (S) 380